**Spider of single atoms of B and N, B19N19, computed**

Start (Å):
B 0.96 1.03 0.04
N -0.37 1.36 -0.01
B -1.23 0.67 -0.00
N -1.18 -0.60 -0.04
B -0.38 -1.38 0.00
N 1.00 -1.14 0.07
B 2.61 1.12 0.80
N 3.73 1.65 1.21
B 4.57 1.82 0.01
N 5.52 2.26 -1.04
B 1.11 2.65 0.65
N 1.49 3.88 1.11
B 1.86 4.65 0.13
N 2.27 5.46 -0.92
B -1.03 2.64 0.70
N -1.61 3.73 1.19
B -1.89 4.65 0.03
N -2.17 5.56 -0.88
B -2.74 1.14 0.78
N -3.90 1.57 1.14
B -4.60 1.93 0.07
N -5.56 2.15 -1.04
B -2.62 -1.03 0.76
N -3.83 -1.59 1.17
B -4.71 -1.91 0.09
N -5.54 -2.27 -1.06
B -1.04 -2.60 0.65
N -1.54 -3.70 1.06
B -1.99 -4.64 0.04
N -2.32 -5.55 -1.06
B 1.07 -2.71 0.66
N 1.63 -3.81 1.20
B 2.03 -4.69 0.01
N 2.27 -5.58 -1.07
B 2.66 -1.11 0.70
N 3.71 -1.57 1.20
B 4.61 -1.92 0.24
N 5.47 -2.39 -1.00

Relaxed: B19N19
Energy released: 3376 kJ/mol, ±2%

Relaxed positions (Å):
B 0.59 2.68 -0.07
N -0.12 1.44 0.24
B -0.63 0.50 -0.76
N -1.08 -0.81 -0.33
B -0.63 -1.62 0.81
N 0.80 -1.83 0.96
B 1.27 2.84 -1.57
N 2.03 2.59 -2.53
B 2.89 1.82 -3.41
N 3.42 2.44 -4.64
B 0.92 3.76 1.16
N 1.18 4.58 2.07
B 1.46 5.47 3.07
N 1.73 6.33 4.03
B -0.31 1.09 1.59
N -0.48 0.62 2.75
B -0.48 0.02 3.97
N -0.42 -0.67 5.09
B -0.84 0.95 -2.36
N -1.10 1.21 -3.56
B -1.33 1.52 -4.87
N -1.56 1.82 -6.14
B -2.13 -1.38 -1.09
N -3.06 -1.89 -1.76
B -4.07 -2.44 -2.50
N -5.05 -2.97 -3.21
B -1.73 -2.39 1.80
N -2.59 -2.94 2.52
B -3.52 -3.54 3.32
N -4.45 -4.12 4.07
B 1.29 -2.44 2.14
N 1.68 -2.95 3.21
B 2.09 -3.51 4.39
N 2.52 -4.07 5.51
B 1.66 -1.45 -0.09
N 2.34 -1.09 -1.09
B 2.82 -0.31 -2.10
N 3.17 0.49 -3.03


**Wheel of single atoms of C and O, C13O14**

Start (Å):
C 4.34 0.01 0.02
C 3.94 1.45 -0.06
C 3.11 2.63 0.08
O 2.11 3.84 -0.03
O 0.66 4.14 -0.03
C -0.73 4.10 -0.02
O -2.19 3.70 0.05
O -3.29 2.75 -0.04
C -4.00 1.38 -0.08
C -4.24 -0.06 -0.02
O -3.85 -1.37 -0.03
O -3.11 -2.67 -0.04
O -2.18 -3.78 -0.02
C -0.72 -4.05 0.01
C 0.72 -4.20 -0.03
C 2.19 -3.81 0.04
O 3.18 -2.72 -0.01
C 3.89 -1.43 0.03
O -2.99 -0.10 -0.02
O -1.54 0.08 -0.07
C 0.01 0.05 0.04
O 1.47 -0.06 0.01
C 2.68 -0.06 -0.07
O 0.04 -2.86 0.06
O -0.04 -1.44 0.01
O -0.01 1.44 -0.06
C -0.02 2.79 0.05

Relaxed: C5O2, C3O3, C2O3, 2 CO2, CO and O
Energy released: 6616 kJ/mol, ±2%

Relaxed positions (Å):
C (4.90, 2.18, -0.12); C (5.51, 3.26, 0.13); C (6.09, 4.38, 0.35); O (6.62, 5.40, 0.55); O (1.99, 3.92, 0.26); C (-1.50, 3.69, 0.47); O (-2.62, 3.75, 0.52); O (-4.87, 1.63, 0.77); C (-4.78, 0.89, -0.14); C (-4.99, -0.59, -0.28); O (-6.10, -1.06, -0.62); O (-4.73, -4.33, -0.57); O (-2.17, -5.86, -0.09); C (-1.57, -4.87, 0.13); C (-0.46, -4.12, 0.62); C (0.80, -3.85, 0.29); O (1.93, -3.64, 0.25); C (4.27, 1.09, -0.36); O (-4.04, -1.40, -0.30); O (-1.68, 0.44, -0.02); C (-0.81, -0.34, -0.09); O (3.07, -0.96, -0.91); C (3.64, 0.02, -0.65); O (-1.71, -3.53, 0.01); O (0.06, -1.10, -0.14); O (1.07, 1.86, -0.29); C (1.53, 2.89, -0.01)

Heated to 2200 K, 1.5 ps at each temperature: C5O2, 4 CO2 and 4 CO (carbon monoxide)